Calculated geometry and vibrations (isolated molecules, Å, at the energy minimum):

C[C@H]1CC[C@H](C[C@H](O)C(F)(F)F)CN1, C9H16F3NO

30
C[C@H]1CC[C@H](C[C@H](O)C(F)(F)F)CN1 C9H16F3NO
H -1.069 2.093 3.913
C 1.375 -0.343 0.776
H -0.175 1.725 -0.237
C -0.516 -0.609 -2.596
H 0.396 -1.054 2.560
F 0.808 -1.794 -4.179
F 0.663 0.346 -4.400
H 0.629 1.943 2.120
C 0.047 1.054 2.390
H -2.051 -1.770 -2.870
H 1.239 0.353 -1.862
H -1.719 0.276 1.766
C -0.001 -0.750 -4.019
C -0.449 1.204 3.814
H -1.631 0.772 -0.499
H 2.006 0.503 0.482
H -1.110 0.311 -2.593
O -1.306 -1.728 -2.265
N -1.099 1.028 1.483
H 1.824 -0.075 2.875
H -0.423 -1.288 0.094
F -1.030 -0.911 -4.870
C -0.715 0.829 0.090
H 1.980 -1.244 0.656
C 0.625 -0.513 -1.602
H -1.048 0.336 4.098
C 0.165 -0.398 -0.152
C 0.949 -0.168 2.228
H 0.386 1.274 4.511
H 1.250 -1.401 -1.712

Vibrational wavenumbers, cm⁻¹: 30, 48, 74, 93, 120, 176, 222, 238, 243, 256, 266, 318, 338, 360, 404, 422, 448, 471, 481, 501, 576, 585, 626, 703, 755, 808, 835, 864, 884, 906, 945, 959, 983, 1007, 1046, 1077, 1110, 1127, 1132, 1145, 1161, 1180, 1191, 1208, 1211, 1230, 1274, 1293, 1311, 1320, 1334, 1344, 1360, 1363, 1379, 1393, 1396, 1410, 1415, 1419, 1451, 1478, 1485, 1487, 1490, 1500, 1505, 1512, 3000, 3003, 3004, 3013, 3031, 3033, 3035, 3043, 3064, 3068, 3080, 3094, 3104, 3131, 3488, 3831
Zero-point energy: 668.1 kJ/mol
Entropy at 298.15 K (vibrations below 60 cm^-1 counted as 60): 492.3 J/(mol K)
Rotational constants (GHz): 1.818, 0.267, 0.259

C[C@H]1CN(C(=O)O)[C@H](SCS(=O)(=O)C2CC2)N[C@H]1C, C11H20N2O4S2

39
C[C@H]1CN(C(=O)O)[C@H](SCS(=O)(=O)C2CC2)N[C@H]1C C11H20N2O4S2
H -4.994 1.007 -1.634
C 3.273 -1.649 0.097
C -0.009 -0.141 0.131
N 0.295 -1.482 0.550
O -2.958 3.646 -0.885
O 2.546 1.697 -1.579
H -1.962 1.336 -2.231
H 4.160 -1.092 -0.206
H 0.887 -1.042 2.543
H 3.593 -2.643 0.401
H -0.574 2.527 -0.120
C -2.787 1.149 -1.557
C 1.330 1.142 -1.388
H 3.211 -0.892 2.107
C 2.560 -0.922 1.229
S -1.000 0.733 1.440
H 1.884 1.069 1.724
H -1.449 3.070 1.322
O 0.456 1.193 -2.232
N 1.210 0.560 -0.172
H -3.558 -0.475 -0.272
H 2.622 -1.754 -0.769
C 1.397 -3.051 2.029
H 0.454 -3.447 2.408
C -4.094 0.635 -2.099
C 2.251 0.524 0.851
H -4.136 0.488 -3.166
C -3.228 -0.263 -1.277
H -0.613 -0.163 -0.768
S -2.920 2.342 -0.288
H 2.148 -3.172 2.809
H -2.674 -1.043 -1.779
H -0.561 -1.979 0.758
C 1.247 -1.589 1.659
H 1.690 -3.640 1.163
O -3.965 1.932 0.606
C -1.362 2.270 0.587
H 3.129 1.030 0.466
H 2.502 2.089 -2.458

Vibrational wavenumbers, cm⁻¹: 23, 40, 50, 61, 85, 98, 101, 112, 134, 151, 185, 203, 216, 222, 235, 252, 280, 292, 313, 326, 360, 363, 395, 418, 424, 501, 528, 542, 545, 556, 582, 630, 662, 675, 740, 750, 766, 770, 783, 793, 800, 847, 852, 861, 890, 923, 937, 964, 971, 1021, 1044, 1067, 1068, 1084, 1101, 1101, 1125, 1128, 1141, 1162, 1169, 1175, 1194, 1209, 1220, 1232, 1238, 1250, 1301, 1316, 1329, 1346, 1356, 1374, 1375, 1386, 1394, 1410, 1415, 1422, 1428, 1464, 1476, 1495, 1496, 1504, 1507, 1510, 1513, 1523, 1769, 2960, 3036, 3040, 3045, 3047, 3067, 3113, 3118, 3128, 3135, 3135, 3145, 3160, 3163, 3164, 3196, 3243, 3258, 3534, 3805
Zero-point energy: 846.6 kJ/mol
Entropy at 298.15 K (vibrations below 60 cm^-1 counted as 60): 608.4 J/(mol K)
Rotational constants (GHz): 0.551, 0.211, 0.189

C[C@H]1CN(C(=O)O)[C@@H](SCS(=O)(=O)C2CC2)N[C@H]1C, C11H20N2O4S2

39
C[C@H]1CN(C(=O)O)[C@@H](SCS(=O)(=O)C2CC2)N[C@H]1C C11H20N2O4S2
C 0.026 0.207 -0.681
C -3.806 -1.782 3.407
H -3.515 0.084 4.545
C 2.203 1.348 -2.193
N 0.420 -0.312 -1.963
H 3.857 1.680 0.152
H -1.055 0.197 -0.619
H 4.321 0.896 -2.030
H 1.900 -0.400 -3.414
H -1.779 -1.574 0.385
H 1.997 2.900 -0.749
H -4.007 -0.530 1.549
H -5.150 -0.034 3.725
H 1.562 1.940 -2.850
H 0.162 1.892 0.369
O -1.704 1.059 1.635
O -1.160 -0.334 3.617
S -1.771 -0.201 2.326
H -4.607 -2.435 3.097
C 2.865 1.249 0.282
N 0.488 1.540 -0.521
H 2.960 0.164 0.228
H -1.061 -2.383 1.809
C -4.127 -0.370 3.781
H 3.968 2.579 -2.422
O 0.160 -1.848 -3.588
C -0.358 -1.301 -2.466
C 3.656 1.549 -2.595
H 2.514 1.496 1.283
H -0.488 -2.507 -3.860
S 0.536 -1.008 0.694
H 3.794 1.330 -3.654
C 1.903 1.812 -0.766
C -3.453 -0.660 2.467
H 2.463 -0.762 -1.785
H -2.989 -2.248 3.936
O -1.417 -1.665 -1.997
C 1.806 -0.110 -2.373
C -1.111 -1.457 1.239

Vibrational wavenumbers, cm⁻¹: 24, 35, 53, 63, 76, 88, 106, 117, 147, 172, 195, 211, 226, 232, 237, 264, 269, 302, 320, 344, 348, 378, 401, 409, 456, 479, 499, 514, 543, 559, 579, 614, 651, 698, 716, 732, 755, 786, 792, 794, 797, 840, 853, 879, 910, 925, 934, 964, 972, 1003, 1042, 1067, 1077, 1080, 1102, 1106, 1119, 1133, 1148, 1158, 1168, 1196, 1209, 1217, 1218, 1221, 1224, 1247, 1296, 1316, 1334, 1338, 1350, 1368, 1370, 1391, 1404, 1418, 1420, 1426, 1434, 1464, 1486, 1492, 1494, 1503, 1506, 1509, 1516, 1525, 1775, 3000, 3035, 3039, 3040, 3052, 3061, 3112, 3112, 3116, 3122, 3142, 3147, 3153, 3160, 3161, 3197, 3247, 3261, 3549, 3810
Zero-point energy: 847.2 kJ/mol
Entropy at 298.15 K (vibrations below 60 cm^-1 counted as 60): 606.4 J/(mol K)
Rotational constants (GHz): 0.606, 0.190, 0.160

C#C/C=C(/C)P(C)C, C7H11P

19
C#C/C=C(/C)P(C)C C7H11P
H 2.866 1.236 0.432
H 1.945 -1.066 1.814
C -2.230 -0.606 1.137
H 0.281 -1.629 1.627
H -0.173 1.734 -2.051
C -0.428 0.677 -1.966
C -1.871 -0.243 -0.192
H 2.289 0.406 -1.020
H 1.849 2.101 -0.710
H 1.381 -1.642 0.230
H -2.836 -1.181 3.249
H -1.309 0.488 -2.578
C 1.095 -1.102 1.133
C -0.683 0.294 -0.537
C 2.023 1.130 -0.249
P 0.572 0.622 0.759
C -2.557 -0.917 2.259
H -2.620 -0.415 -0.956
H 0.408 0.114 -2.383

Vibrational wavenumbers, cm⁻¹: 33, 112, 141, 186, 192, 202, 244, 257, 267, 317, 340, 432, 506, 566, 597, 613, 654, 693, 726, 830, 836, 886, 920, 970, 977, 1056, 1060, 1162, 1312, 1328, 1338, 1414, 1466, 1467, 1474, 1482, 1494, 1498, 1627, 2150, 3029, 3031, 3034, 3096, 3115, 3116, 3118, 3130, 3142, 3148, 3461
Zero-point energy: 408.2 kJ/mol
Entropy at 298.15 K (vibrations below 60 cm^-1 counted as 60): 415.1 J/(mol K)
Rotational constants (GHz): 2.435, 1.320, 0.966

CC(C)[C@H]1CC[C@H](c2ccc([N+](=O)[O-])cc2)C1, C14H19NO2

36
CC(C)[C@H]1CC[C@H](c2ccc([N+](=O)[O-])cc2)C1 C14H19NO2
H 0.614 -1.786 -0.355
C -1.298 -1.207 0.442
H -0.139 0.269 -1.372
H -0.033 -4.154 -0.724
C 0.907 1.627 1.473
C 2.826 3.333 -0.187
H 1.958 3.466 -2.765
C 1.523 2.781 -0.754
O -3.533 -5.584 0.082
C -0.252 0.939 -0.521
C -0.730 -3.443 -0.310
O -1.534 -6.008 -0.637
H 3.129 4.233 -0.721
H 0.733 2.200 -2.701
C -2.578 -1.660 0.763
C -0.898 0.220 0.696
N -2.388 -5.254 -0.194
H 0.828 -0.495 1.796
H -1.794 0.767 0.991
H -0.896 1.758 -0.846
H -3.934 -3.343 0.802
C 1.098 1.503 -0.040
H 2.736 3.583 0.869
H 0.732 3.523 -0.591
H 2.432 1.798 -2.450
C -2.013 -3.853 0.023
C -2.948 -2.983 0.557
C 0.144 0.357 1.826
H 1.875 0.747 -0.214
H 1.844 1.722 2.020
C 1.663 2.549 -2.255
C -0.384 -2.118 -0.097
H 3.627 2.598 -0.292
H -3.296 -0.967 1.181
H -0.318 0.372 2.812
H 0.298 2.510 1.693

Vibrational wavenumbers, cm⁻¹: 13, 29, 49, 63, 97, 133, 149, 190, 208, 220, 238, 256, 297, 339, 344, 362, 418, 422, 445, 487, 525, 528, 542, 602, 645, 670, 710, 765, 783, 828, 850, 866, 870, 877, 902, 930, 935, 947, 966, 979, 984, 996, 997, 1022, 1034, 1095, 1098, 1116, 1125, 1134, 1166, 1172, 1199, 1203, 1230, 1236, 1255, 1290, 1302, 1308, 1320, 1336, 1342, 1348, 1351, 1359, 1381, 1386, 1402, 1405, 1422, 1452, 1492, 1494, 1496, 1501, 1510, 1512, 1519, 1534, 1582, 1648, 1654, 2979, 3001, 3021, 3026, 3029, 3037, 3041, 3054, 3097, 3100, 3101, 3102, 3106, 3115, 3118, 3176, 3185, 3232, 3232
Zero-point energy: 811.3 kJ/mol
Entropy at 298.15 K (vibrations below 60 cm^-1 counted as 60): 532.0 J/(mol K)
Rotational constants (GHz): 1.346, 0.174, 0.166